## Calculated reaction enthalpies from bond strengths (gas phase, 298.15 K, bond dissociation enthalpies in kcal/mol, machine-learned potential, ±0.6 kcal/mol)

O=C(NC1CCN1)c1ccccc1 + hydrogen chloride, Cl -> chlorobenzene, Clc1ccccc1 + O=CNC1CCN1: ΔH 13.1 kcal/mol
  broken: C-C in O=C(NC1CCN1)c1ccccc1 100.8, Cl-H in hydrogen chloride, Cl 103.0
  formed: C-Cl in chlorobenzene, Clc1ccccc1 96.9, C-H in O=CNC1CCN1 93.8